Calculated geometry (gas phase, Å, at the energy minimum):

28
C10H14O3S
H 0.609 -2.693 -3.474
C 1.072 0.844 1.551
S -1.512 0.142 1.756
H -0.040 -0.335 -3.863
H 0.900 -3.520 -1.160
H 2.446 0.972 -0.106
C 2.171 1.550 0.775
O -1.174 -1.113 2.370
H -0.483 1.612 0.289
C -2.867 -0.130 0.657
C 0.044 -0.312 -0.468
H -3.710 -0.384 1.297
H 0.803 1.436 2.428
H -3.071 0.787 0.110
H 1.435 -0.121 1.907
H -2.631 -0.951 -0.013
O -1.831 1.269 2.587
H 3.059 1.646 1.404
H 1.598 3.391 1.038
C -0.168 0.642 0.677
C 0.418 -1.641 -0.255
C 0.618 -2.492 -1.335
C 0.086 -0.705 -2.856
H -0.392 1.180 -1.944
H 0.528 -2.011 0.755
O 1.757 2.817 0.286
C 0.452 -2.027 -2.637
C -0.117 0.147 -1.775

Structure: CS(=O)(=O)[C@@H](CCO)c1ccccc1